Calculated geometry (isolated molecules, Å, at the energy minimum)

25
C9H12N2O2
H -0.6064 3.4476 -1.2304
H 0.9179 1.5297 -3.0453
C 1.0310 1.2361 -0.9091
H 1.6053 2.8965 -2.1716
N 0.1767 -3.7945 1.6007
N -0.0478 -0.4397 0.4850
H 1.0593 1.8470 -0.0032
C 0.8360 2.1237 -2.1329
C 0.0317 -1.7072 0.4418
H 0.3310 -3.3974 4.7775
O -1.5613 1.7935 -2.0039
C 0.1259 -2.4851 1.6748
H -2.2949 0.3514 -0.8015
H 0.0371 -2.2781 -0.4901
C -1.4474 1.0337 -0.8196
H -0.1197 -0.4385 -1.6302
H -1.5005 1.6833 0.0633
C -0.1326 0.2589 -0.7817
H 0.1555 -1.0134 3.3690
H -0.7388 3.3394 -2.9957
H 1.9725 0.6883 -0.9612
O 0.2639 -4.2420 2.9072
C 0.1786 -2.0280 3.0208
C 0.2640 -3.1753 3.7278
C -0.5369 2.7698 -2.0914
SMILES: C(=N\[C@@H]1CCCOC1)/c1ccon1

32
C15H15NS
C -0.2256 0.0374 -0.6454
H 2.5215 1.6566 -4.3074
C 2.2087 -1.8718 -2.7322
C -0.1085 1.3272 -1.2274
H 3.6666 -2.4714 -4.1645
H -1.1809 -1.2292 0.8647
H -1.8470 2.2914 2.9557
C 0.7491 1.5371 -2.2696
H 3.8698 -0.2135 -5.1724
C 1.4246 -0.8124 -2.2153
H -0.2576 0.4213 3.3032
H -2.3078 -0.8964 5.1282
C 1.5402 0.4782 -2.7913
C -1.1326 -0.2061 0.4818
H 0.4374 -1.9890 -0.6961
H -3.0285 1.4861 4.0073
H 0.8390 2.5199 -2.7137
C -2.2040 1.3263 3.3112
H -0.7666 0.9465 4.9076
C -2.6956 0.4905 2.1297
C -1.7117 -0.8807 4.2175
H -0.7128 2.1267 -0.8248
N -1.8270 0.7274 0.9921
C 0.5263 -1.0029 -1.1371
H -3.6984 0.7857 1.8258
C 3.0724 -1.6567 -3.7758
C 2.4370 0.6713 -3.8680
H -0.9568 -1.6607 4.2769
C 3.1877 -0.3719 -4.3491
C -1.1127 0.5004 3.9759
H 2.1139 -2.8552 -2.2906
S -2.8202 -1.2120 2.8030
SMILES: C(=N\[C@@H]1CCCS1)/c1ccc2ccccc2c1

44
C15H25NS3
H 0.9989 -2.2333 -0.6719
C 2.2787 -0.1710 0.0876
H -1.6104 -1.5693 0.7037
H -0.3803 -2.4803 2.7647
H -0.8169 -3.1198 0.5178
C 3.9955 -0.6228 1.9172
H -3.7761 -0.7012 -0.3217
H 4.0830 -0.9524 2.9548
C -4.4023 1.2706 -0.9595
H -5.3419 1.0658 -0.4444
C 2.5117 -0.5746 1.5475
H -4.0508 -0.5640 -2.0489
H 0.7508 0.4003 -1.2787
H -3.2368 1.8252 0.7749
H 2.6885 1.5123 -1.2027
C -3.5898 2.2729 -0.1551
H 4.2227 1.4688 2.4109
C 0.0641 -1.8383 2.0052
S 1.8357 -2.1986 2.0155
S 4.6519 1.3156 0.0607
H 2.3783 1.9589 0.4717
H 2.0138 0.1591 2.1933
H 4.4986 -1.3636 1.2917
H 2.8099 -0.8862 -0.5488
C -0.6613 -1.6528 -1.8041
H -1.6383 0.2539 -0.4548
C -1.8925 1.4530 -2.1866
H -0.0541 -0.8102 2.3497
H 5.7372 0.6483 2.0365
H -4.1821 3.1502 0.0967
C 4.6861 0.7226 1.7622
C -2.1420 0.1607 -1.4186
H -2.5225 1.4937 -3.0746
C 0.1700 -1.5362 -0.5367
N -1.6453 -0.9549 -2.2109
H -4.6602 1.7247 -1.9176
C 2.8676 1.2190 -0.1680
H -0.3744 -2.4685 -2.4672
H -0.8539 1.5160 -2.5068
C -0.6316 -2.0542 0.6644
C 0.8030 -0.1438 -0.3333
H 0.2330 0.4552 0.3828
S -2.1714 2.8908 -1.1162
C -3.6442 -0.0417 -1.1826
SMILES: C(=N/[C@@H]1CCCSC1)/[C@@H]1CCS[C@H]2CCSC[C@@H]2C1

44
C15H25NS3
H 1.6772 -1.1945 0.0510
H 0.9912 3.1729 -1.8619
H -3.0703 2.1484 -1.0946
H 2.8311 -0.1788 2.0570
S -0.2306 -4.4340 1.9878
H 2.5099 1.5013 2.4354
H 0.6849 -3.1184 0.2015
H 2.0544 -4.5497 2.7557
C 0.0215 2.9750 -2.3182
C 1.6925 0.8737 0.5482
S -1.0929 4.2594 -1.7168
S 0.7145 0.1868 3.1137
C -2.5950 3.6678 -2.5282
H -2.0861 0.2397 -2.3578
C 1.0470 -0.3262 -0.1608
H -0.2734 -1.8378 3.5317
C -1.8055 1.2660 -2.6020
C 1.1378 -0.1563 -1.6701
C -0.4630 1.5769 -1.9463
N 0.5205 0.6329 -2.4526
H -1.6701 1.3071 -3.6863
H -1.5476 -1.7266 1.7220
C -0.3814 -0.6290 0.3431
C 0.3490 -1.5396 2.6844
H -3.8459 1.9338 -2.6601
C 1.5858 -2.4388 2.7221
H -0.5849 1.5428 -0.8617
H 0.1357 3.0490 -3.4007
H 0.9299 -4.0347 4.0140
C -2.9121 2.2232 -2.1727
C 2.0740 0.6038 1.9958
H -3.3899 4.3381 -2.2051
H 2.2482 -2.1116 3.5246
H 1.0167 1.7300 0.5050
C -0.2454 -3.1015 0.7707
C -0.5036 -1.7307 1.4006
H -1.0059 -0.9283 -0.5029
H 1.8668 -0.8055 -2.1558
C 1.2093 -3.8978 2.9698
H -1.0480 -3.3484 0.0761
H -0.8213 0.2818 0.7488
H 2.6028 1.1570 0.0109
H 2.1505 -2.3587 1.7931
H -2.4784 3.7798 -3.6081
SMILES: C(=N/[C@@H]1CCCSC1)/[C@H]1CCS[C@@H]2CCSC[C@@H]2C1

37
C17H15N5
C -0.9769 -0.7153 0.3488
C -2.5690 0.6566 1.6710
H -1.6450 3.7462 -0.9534
C -2.3718 -0.6729 0.9603
H -2.5196 2.7626 1.1548
H 4.0597 -2.6453 3.4079
C 3.0580 -1.4835 1.9003
N 2.5329 -3.7310 2.5632
C -0.7288 0.4715 -0.5617
C 2.0253 -1.4844 0.9744
N -0.8321 -1.9612 -0.3838
H -1.7705 0.7980 2.4039
C 0.1998 0.3864 -1.5681
N 0.1412 3.8218 -2.8789
H -0.2634 -0.6412 1.1796
H 0.0956 -3.7158 -0.6491
C 1.2345 -2.6267 0.8529
H 3.6977 -0.6215 2.0181
C -1.1298 2.8066 -1.1046
H -2.4769 -1.5103 1.6500
H -3.4950 1.7688 0.0963
C 1.0496 3.6091 -3.7998
C 1.5539 -3.7216 1.6596
H 0.7146 -0.5386 -1.7888
C -2.5572 1.7925 0.6588
H 1.8529 -0.6227 0.3438
H 0.9788 -4.6364 1.5721
C -1.4313 1.7026 -0.3443
C 0.1166 -2.7682 -0.1128
H 1.3296 4.4349 -4.4383
H -3.1130 -0.8033 0.1686
C 3.2651 -2.6194 2.6738
N 1.4329 1.3984 -3.3447
C 0.4995 1.5154 -2.3626
H -3.5098 0.6649 2.2202
C -0.1571 2.7381 -2.1225
N 1.7088 2.4450 -4.0651
SMILES: C(=N/[C@@H]1CCCc2cc3ncnnc3cc21)/c1cccnc1